Geometry (calculated, gas phase, Å, at the energy minimum)

19
C7H9BrO2
H -1.7752 0.4088 -2.0469
H 3.8256 1.0350 0.7097
H -1.8832 0.4045 1.5127
O 3.1204 -0.8964 1.2359
C -1.7872 -0.2090 -1.1498
H -3.7258 0.5736 1.6095
Br -2.0320 -2.0404 -1.9078
H 2.6055 -0.1534 -1.3035
O -0.6024 -0.1222 -0.4547
C 3.1383 0.5221 1.3712
H 3.0907 0.8890 2.3885
H 0.3829 -0.1611 -2.2911
H 1.0986 -0.2827 1.4209
C 0.5353 -0.1472 -1.2203
C 1.9724 -0.1540 0.7954
C 1.7402 -0.1480 -0.6564
H -3.9112 0.0338 -0.7635
C -2.8437 0.3692 1.0219
C -2.9491 0.0785 -0.2720
SMILES: C=C[C@H](Br)O/C=C\[C@@H]1CO1